Calculated positions (Å), relaxed molecules. Atoms in the order of the SMILES, hydrogens last

COC(=O)[C@@H]1[C@H]2[C@H](c3ccc(F)cc3)[C@@H]12:

Bonds of each atom but hydrogen, with their lengths:
C1: O2 1.432, H16 1.086, H17 1.087, H18 1.083
O2: C1 1.432, C3 1.340
C3: O2 1.340, O4 1.206, C5 1.489
O4: C3 1.206
C5: C3 1.489, C6 1.496, C15 1.496, H19 1.084
C6: C5 1.496, C7 1.499, C15 1.479, H20 1.074
C7: C6 1.499, C8 1.486, C15 1.498, H21 1.087
C8: C7 1.486, C9 1.397, C14 1.393
C9: C8 1.397, C10 1.390, H22 1.081
C10: C9 1.390, C11 1.383, H23 1.080
C11: C10 1.383, F12 1.343, C13 1.381
F12: C11 1.343
C13: C11 1.381, C14 1.391, H24 1.080
C14: C8 1.393, C13 1.391, H25 1.082
C15: C5 1.496, C6 1.479, C7 1.498, H26 1.074

Angles: C1–O2–C3 114°, O2–C3–O4 124°, O2–C3–C5 111°, O4–C3–C5 125°, C3–C5–C6 115°, C3–C5–C15 115°, C6–C5–C15 59°, C5–C6–C7 99°, C5–C6–C15 60°, C7–C6–C15 60°, C6–C7–C8 118°, C6–C7–C15 59°, C8–C7–C15 118°, C7–C8–C9 122°, C7–C8–C14 120°, C9–C8–C14 119°, C8–C9–C10 121°, C9–C10–C11 119°, C10–C11–F12 119°, C10–C11–C13 122°, F12–C11–C13 119°, C11–C13–C14 118°, C8–C14–C13 121°, C5–C15–C6 60°, C5–C15–C7 99°, C6–C15–C7 60°

C7 [C@H]: H21, C8, C15 anticlockwise seen from C6

atom x y z
C1 5.224 0.525 0.797
O2 4.144 0.265 -0.106
C3 2.930 0.309 0.459
O4 2.741 0.546 1.626
C5 1.859 0.031 -0.537
C6 0.566 0.742 -0.293
C7 -0.354 -0.219 -0.983
C8 -1.784 -0.243 -0.578
C9 -2.174 -0.017 0.744
C10 -3.515 -0.043 1.107
C11 -4.461 -0.296 0.130
F12 -5.759 -0.320 0.475
C13 -4.115 -0.526 -1.187
C14 -2.768 -0.496 -1.531
C15 0.671 -0.705 -0.004
H16 5.128 1.520 1.222
H17 5.228 -0.206 1.601
H18 6.126 0.447 0.202
H19 2.199 -0.148 -1.551
H20 0.358 1.562 0.369
H21 -0.183 -0.417 -2.038
H22 -1.427 0.181 1.500
H23 -3.829 0.130 2.126
H24 -4.885 -0.721 -1.919
H25 -2.479 -0.673 -2.559
H26 0.561 -1.230 0.927

COC[C@H](CC=O)Cc1ccc(C)cc1:

Bonds of each atom but hydrogen, with their lengths:
C1: O2 1.407, H16 1.095, H17 1.095, H18 1.086
O2: C1 1.407, C3 1.415
C3: O2 1.415, C4 1.515, H19 1.098, H20 1.097
C4: C3 1.515, C5 1.521, C8 1.535, H21 1.094
C5: C4 1.521, C6 1.503, H22 1.096, H23 1.094
C6: C5 1.503, O7 1.208, H24 1.104
O7: C6 1.208
C8: C4 1.535, C9 1.503, H25 1.091, H26 1.091
C9: C8 1.503, C10 1.393, C15 1.395
C10: C9 1.393, C11 1.392, H27 1.083
C11: C10 1.392, C12 1.393, H28 1.082
C12: C11 1.393, C13 1.504, C14 1.395
C13: C12 1.504, H29 1.089, H30 1.090, H31 1.088
C14: C12 1.395, C15 1.390, H32 1.082
C15: C9 1.395, C14 1.390, H33 1.084

Angles: C1–O2–C3 111°, O2–C3–C4 109°, C3–C4–C5 111°, C3–C4–C8 112°, C5–C4–C8 111°, C4–C5–C6 114°, C5–C6–O7 125°, C4–C8–C9 112°, C8–C9–C10 122°, C8–C9–C15 120°, C10–C9–C15 118°, C9–C10–C11 121°, C10–C11–C12 121°, C11–C12–C13 121°, C11–C12–C14 118°, C13–C12–C14 121°, C12–C14–C15 121°, C9–C15–C14 121°

C4 [C@H]: H21, C5, C8 anticlockwise seen from C3

atom x y z
C1 -1.205 2.634 -2.313
O2 -1.654 1.507 -1.600
C3 -0.791 0.401 -1.785
C4 -1.296 -0.762 -0.956
C5 -2.699 -1.164 -1.386
C6 -3.118 -2.531 -0.924
O7 -2.394 -3.319 -0.364
C8 -1.253 -0.446 0.546
C9 0.148 -0.236 1.048
C10 0.651 1.040 1.291
C11 1.963 1.220 1.721
C12 2.810 0.131 1.915
C13 4.235 0.327 2.353
C14 2.304 -1.146 1.673
C15 0.994 -1.327 1.246
H16 -1.172 2.434 -3.389
H17 -0.205 2.935 -1.985
H18 -1.904 3.443 -2.121
H19 -0.765 0.125 -2.847
H20 0.228 0.670 -1.482
H21 -0.627 -1.607 -1.144
H22 -2.792 -1.168 -2.478
H23 -3.443 -0.440 -1.041
H24 -4.164 -2.804 -1.148
H25 -1.853 0.446 0.730
H26 -1.710 -1.276 1.086
H27 0.008 1.899 1.147
H28 2.330 2.220 1.913
H29 4.590 -0.531 2.922
H30 4.894 0.448 1.493
H31 4.337 1.214 2.975
H32 2.939 -2.008 1.829
H33 0.617 -2.328 1.073